Relaxed molecules: computed positions (Å); atoms in the order of the SMILES, hydrogens last

# CS(=O)(=O)[C@@H]1N[C@@H]1[C@@H]1CO1

atom,x (Å),y (Å),z (Å)
C1,1.526,-2.393,-1.043
S2,0.413,-1.025,-1.024
O3,0.686,-0.203,-2.163
O4,-0.910,-1.540,-0.797
C5,0.912,-0.153,0.427
N6,0.266,-0.452,1.703
C7,0.010,0.843,1.055
C8,-1.331,1.194,0.517
C9,-1.589,2.564,0.080
O10,-2.064,2.100,1.346
H11,1.415,-2.952,-0.118
H12,1.233,-3.001,-1.895
H13,2.542,-2.027,-1.170
H14,1.983,0.008,0.453
H15,-0.528,-1.062,1.516
H16,0.498,1.672,1.551
H17,-1.917,0.391,0.092
H18,-2.354,2.745,-0.662
H19,-0.791,3.293,0.133

# NCN(Cc1ccccc1)C(=O)O

atom,x (Å),y (Å),z (Å)
N1,0.118,-1.926,-1.329
C2,-1.086,-1.171,-1.569
N3,-1.655,-0.442,-0.431
C4,-1.260,0.946,-0.228
C5,0.190,1.083,0.164
C6,0.602,0.710,1.446
C7,1.942,0.783,1.801
C8,2.888,1.230,0.880
C9,2.484,1.609,-0.394
C10,1.139,1.535,-0.749
C11,-2.247,-1.090,0.598
O12,-2.592,-0.601,1.653
O13,-2.432,-2.409,0.320
H14,0.847,-1.336,-0.950
H15,-0.061,-2.667,-0.667
H16,-1.845,-1.848,-1.951
H17,-0.883,-0.420,-2.330
H18,-1.905,1.352,0.546
H19,-1.447,1.487,-1.156
H20,-0.137,0.362,2.156
H21,2.251,0.495,2.795
H22,3.930,1.286,1.157
H23,3.212,1.960,-1.112
H24,0.827,1.831,-1.743
H25,-2.880,-2.759,1.096